**Conformers, calculated (isolated molecules, atoms numbered as in the SMILES, hydrogens last, machine-learned potential, ±0.4 kJ/mol)**

**C1N[C@H]2CCSCSC[C@@H]2N1**

| conformer | shape | ΔE (kJ/mol) |
| --- | --- | --- |
| 1 | differs in other angles | 0.0 |
| 2 | differs in other angles | 1.1 |
| 3 | differs in other angles | 7.0 |
| 4 | differs in other angles | 7.5 |
| 5 | differs in other angles | 10.9 |

**C1N[C@@H]2CCSCSC[C@@H]2N1**

| conformer | shape | ΔE (kJ/mol) |
| --- | --- | --- |
| 1 | differs in other angles | 0.0 |
| 2 | differs in other angles | 7.8 |
| 3 | differs in other angles | 8.3 |
| 4 | differs in other angles | 9.8 |
| 5 | differs in other angles | 12.7 |

**C1N[C@H]2CN[C@@H]2CS1**

| conformer | shape | ΔE (kJ/mol) |
| --- | --- | --- |
| 1 | C4 on C3 equatorial; N5 on C6 equatorial | 0.0 |
| 2 | differs in other angles | 12.0 |
| 3 | C4 on C3 equatorial; N5 on C6 equatorial | 23.0 |
| 4 | differs in other angles | 30.7 |

**C1N[C@H]2CNC[C@H]2CS1**

| conformer | shape | ΔE (kJ/mol) |
| --- | --- | --- |
| 1 | differs in other angles | 0.0 |
| 2 | differs in other angles | 10.1 |
| 3 | C4 on C3 equatorial; C6 on C7 axial | 11.1 |
| 4 | differs in other angles | 13.3 |

**C1N[C@H]2CNC[C@@H]2CS1**

| conformer | shape | ΔE (kJ/mol) |
| --- | --- | --- |
| 1 | C4 on C3 equatorial; C6 on C7 equatorial | 0.0 |
| 2 | C4 on C3 equatorial; C6 on C7 equatorial | 11.5 |
| 3 | differs in other angles | 22.4 |

**C1N[C@H]2CNC[C@H]2O1**

| conformer | shape | ΔE (kJ/mol) |
| --- | --- | --- |
| 1 | differs in other angles | 0.0 |
| 2 | differs in other angles | 0.2 |
| 3 | differs in other angles | 4.9 |
| 4 | differs in other angles | 8.9 |